Calculated acidities (isolated molecules, 298.15 K, machine-learned potential, ±0.02 eV):

CCCC(O)CS:

ion formed	atom	deprotonation enthalpy (eV)
CCCC(O)C[S-]	S	14.923

CN(C)CC(O)CBr:

ion formed	atom	deprotonation enthalpy (eV)
CN(C)CC([O-])CBr	O	15.690